**Reaction enthalpies from bond strengths (computed, gas phase, 298.15 K, bond dissociation enthalpies in kJ/mol, from a machine-learned potential, ±1.9 kJ/mol)**

CC(CO)C[N+](=O)[O-] + [H][H] -> CC(C)CO + O=[NH+][O-]; broken C-N in CC(CO)C[N+](=O)[O-] 266, H-H in [H][H] 435; formed C-H in CC(C)CO 425, N-H in O=[NH+][O-] 294; ΔH 701 - 719 = -18 kJ/mol